## Bonds broken and formed (computed, isolated molecules, 298.15 K, bond dissociation enthalpies in kJ/mol, machine-learned potential, ±2 kJ/mol)

C=CCC(=O)NCC=O + hydrogen, [H][H] -> formaldehyde, C=O + C=CCC(=O)NC: ΔH 4 kJ/mol
  broken: C-C in C=CCC(=O)NCC=O 324, H-H in hydrogen, [H][H] 435
  formed: C-H in formaldehyde, C=O 368, C-H in C=CCC(=O)NC 387

Nc1cc(CO)ccn1 + hydrogen chloride, Cl -> NCl + OCc1ccncc1: ΔH 166 kJ/mol
  broken: N-C in Nc1cc(CO)ccn1 440, Cl-H in hydrogen chloride, Cl 431
  formed: N-Cl in NCl 256, C-H in OCc1ccncc1 449

Fc1cn[nH]c1Br + methane, C -> bromomethane, CBr + Fc1cn[nH]c1: ΔH -2 kJ/mol
  broken: Br-C in Fc1cn[nH]c1Br 362, C-H in methane, C 438
  formed: Br-C in bromomethane, CBr 294, C-H in Fc1cn[nH]c1 508

Cc1cnns1 + chlorine, ClCl -> hydrogen chloride, Cl + ClCc1cnns1: ΔH -101 kJ/mol
  broken: H-C in Cc1cnns1 375, Cl-Cl in chlorine, ClCl 242
  formed: H-Cl in hydrogen chloride, Cl 431, C-Cl in ClCc1cnns1 287